Calculated positions (Å), molecules relaxed and distorted. Atoms in the order of the SMILES, hydrogens last

CO[C@@](C)(O)OC(C)=O

1.900 eV higher:
atom x y z
C1 1.553 -0.758 -1.898
O2 1.218 -1.396 -0.588
C3 0.782 -0.398 0.323
C4 0.570 -1.033 1.623
O5 1.530 0.649 0.393
O6 -0.559 -0.050 -0.182
C7 -1.216 1.023 0.368
C8 -2.537 1.104 -0.292
O9 -0.751 1.600 1.214
H10 0.737 -0.375 -2.278
H11 2.438 -0.036 -1.798
H12 1.896 -1.676 -2.463
H13 1.632 -1.434 1.951
H14 -0.017 -1.992 1.551
H15 0.121 -0.455 2.416
H16 1.118 1.314 0.901
H17 -2.470 1.311 -1.237
H18 -3.214 0.206 -0.093
H19 -3.033 2.011 0.166

Relaxed:
atom x y z
C1 1.597 -0.807 -1.857
O2 1.269 -1.326 -0.570
C3 0.773 -0.417 0.315
C4 0.600 -1.099 1.650
O5 1.578 0.700 0.347
O6 -0.560 -0.045 -0.205
C7 -1.197 0.989 0.346
C8 -2.552 1.186 -0.260
O9 -0.736 1.686 1.227
H10 0.731 -0.330 -2.311
H11 2.418 -0.099 -1.790
H12 1.893 -1.667 -2.449
H13 1.579 -1.414 1.998
H14 -0.040 -1.969 1.531
H15 0.162 -0.411 2.368
H16 1.122 1.346 0.906
H17 -2.448 1.373 -1.326
H18 -3.140 0.278 -0.140
H19 -3.046 2.022 0.222

NC(=O)NCl

Relaxed:
atom x y z
N1 -0.438 -0.060 -1.086
C2 0.354 -0.472 -0.071
O3 1.205 -1.329 -0.155
N4 0.105 0.111 1.186
Cl5 -0.582 1.683 1.246
H6 -1.200 0.571 -0.937
H7 -0.387 -0.589 -1.936
H8 0.942 0.085 1.751

0.383 eV higher:
atom x y z
N1 -0.417 -0.021 -1.068
C2 0.311 -0.420 -0.070
O3 1.217 -1.291 -0.156
N4 0.087 0.113 1.161
Cl5 -0.587 1.693 1.244
H6 -1.232 0.581 -0.946
H7 -0.373 -0.617 -1.985
H8 0.947 0.082 1.768